# Computed geometry of O=C(O)[C@@H]1[C@H]2[C@H](c3ccco3)[C@@H]12, C9H8O3 (gas phase, Å, at the energy minimum)

Rotational constants (GHz): 3.907, 0.405, 0.376

20
O=C(O)[C@@H]1[C@H]2[C@H](c3ccco3)[C@@H]12 C9H8O3
H -1.1224 -1.4045 1.4986
H -0.6959 1.8621 4.2985
H 1.1589 -1.2699 -4.8272
H -1.6960 -0.6714 4.0805
O 1.2508 -0.5264 -4.2182
C -0.2513 0.5875 1.4234
O 0.1779 -1.9976 -2.9085
C 0.9122 -0.3390 -0.6226
H 1.1674 -1.3189 -0.2626
C 0.7613 0.1505 -2.0285
C -0.3889 0.1990 -1.0726
H 0.7599 1.8158 -0.0329
O -0.1316 1.5980 2.3253
C -0.7102 1.1672 3.4802
H -1.3499 -0.2779 -1.1332
C 0.6814 -0.9147 -3.0617
C -1.1917 -0.0892 3.3306
C -0.8926 -0.4717 1.9834
H 1.2488 1.0669 -2.3409
C 0.3118 0.8342 0.0882